**Geometry and vibrations of C[Si](C)(C)c1cccc2ncnnc12, C10H13N3Si (computed, gas phase, Å, at the energy minimum)**

Vibrational wavenumbers, cm⁻¹: 47, 68, 113, 141, 157, 162, 177, 178, 197, 200, 205, 233, 264, 358, 405, 440, 467, 544, 548, 553, 633, 676, 682, 683, 701, 710, 765, 778, 793, 826, 855, 858, 868, 870, 897, 944, 968, 1007, 1007, 1039, 1071, 1148, 1181, 1256, 1281, 1284, 1287, 1293, 1311, 1402, 1428, 1453, 1455, 1465, 1465, 1466, 1473, 1482, 1514, 1549, 1605, 1636, 3026, 3030, 3030, 3107, 3108, 3110, 3112, 3130, 3131, 3179, 3194, 3206, 3213
Zero-point energy: 5.771 eV
Entropy at 298.15 K (vibrations below 60 cm^-1 counted as 60): 493.4 J/(mol K)
Rotational constants (GHz): 1.012, 0.504, 0.377

27
C[Si](C)(C)c1cccc2ncnnc12 C10H13N3Si
C -1.6306 -2.1089 -0.4063
Si 0.1056 -1.4698 -0.6279
C 1.2880 -2.3075 0.5432
C 0.6567 -1.7716 -2.3892
C 0.1444 0.4005 -0.3569
C 0.5279 1.2832 -1.3418
C 0.5565 2.6880 -1.1339
C 0.2000 3.2321 0.0692
C -0.2023 2.3687 1.1146
N -0.5628 2.8716 2.3186
C -0.9173 1.9740 3.2060
N -0.9567 0.6228 3.0449
N -0.6111 0.1297 1.8919
C -0.2269 0.9737 0.8961
H -1.9650 -1.9633 0.6196
H -2.3272 -1.5975 -1.0718
H -1.6732 -3.1756 -0.6345
H 2.2988 -1.9125 0.4338
H 0.9722 -2.1628 1.5754
H 1.3249 -3.3796 0.3417
H -0.0066 -1.2940 -3.1117
H 1.6712 -1.4118 -2.5675
H 0.6484 -2.8431 -2.5957
H 0.8215 0.9085 -2.3134
H 0.8669 3.3318 -1.9451
H 0.2136 4.2963 0.2545
H -1.2169 2.3169 4.1862